**Electron affinities of radicals (calculated, isolated molecules, 298.15 K, ±2 kJ/mol)**

radical: anion, electron affinity (kJ/mol)
C=CCCC[CH]S(C)(=O)=O: C=CCCC[CH-]S(C)(=O)=O, 198
[CH2]S(=O)(=O)CCCCC=C: C=CCCCCS([CH2-])(=O)=O, 217